# Bonds broken and formed (calculated, gas phase, 298.15 K, bond dissociation enthalpies in kJ/mol, ±2 kJ/mol)

N#Cc1ccc([N+](=O)[O-])nn1 + ammonia (N) -> N#CN + O=[N+]([O-])c1cccnn1
Broken: C-C in N#Cc1ccc([N+](=O)[O-])nn1 522, N-H in ammonia (N) 449
Formed: C-N in N#CN 489, C-H in O=[N+]([O-])c1cccnn1 462
ΔH = 971 - 951 = 20 kJ/mol

CC(C)CCCCCCO + hydrogen ([H][H]) -> 1-propanol (CCCO) + CCCC(C)C
Broken: C-C in CC(C)CCCCCCO 369, H-H in hydrogen ([H][H]) 435
Formed: C-H in 1-propanol (CCCO) 425, C-H in CCCC(C)C 424
ΔH = 804 - 849 = -45 kJ/mol